## Reaction energies, calculated (gas phase, 298.15 K, ±0.9 kcal/mol)

{"reaction": "CC(=O)OC1CN(C(C)(C)C)CCO1 + O = CC(=O)O + CC(C)(C)N1CCOC(O)C1", "reaction_enthalpy_kcal_per_mol": -0.2}
{"reaction": "CC(=O)OC1CN(C(C)(C)C)CCO1 + ClCl = CC(C)(C)N1CCOC(OC(=O)CCl)C1 + Cl", "reaction_enthalpy_kcal_per_mol": -22.1}
{"reaction": "CC(=O)OC1CN(C(C)(C)C)CCO1 + ClCl = CC(=O)OC1CN(C(C)(C)C)C(Cl)CO1 + Cl", "reaction_enthalpy_kcal_per_mol": -35.1}
{"reaction": "CC(=O)OC1CN(C(C)(C)C)CCO1 + C = CC + CC(C)(C)N1CCOC(OC=O)C1", "reaction_enthalpy_kcal_per_mol": 10.1}
{"reaction": "O=CC=CC(O)c1ccc(C(F)(F)F)cc1 + C = C=CC=O + CC(O)c1ccc(C(F)(F)F)cc1", "reaction_enthalpy_kcal_per_mol": 3.5}
{"reaction": "O=CC=CC(O)c1ccc(C(F)(F)F)cc1 + BrBr = O=CC(Br)C(Br)C(O)c1ccc(C(F)(F)F)cc1", "reaction_enthalpy_kcal_per_mol": -23.8}
{"reaction": "O=CC=CC(O)c1ccc(C(F)(F)F)cc1 + O = OC(O)C=CC(O)c1ccc(C(F)(F)F)cc1", "reaction_enthalpy_kcal_per_mol": -3.9}
{"reaction": "O=CC=CC(O)c1ccc(C(F)(F)F)cc1 + NO = ON=CC=CC(O)c1ccc(C(F)(F)F)cc1 + O", "reaction_enthalpy_kcal_per_mol": -13.9}
{"reaction": "c1snnc1CSC12CCNC1NCN2 + O[N+](=O)[O-] = O=[N+]([O-])c1snnc1CSC12CCNC1NCN2 + O", "reaction_enthalpy_kcal_per_mol": -20.8}
{"reaction": "c1snnc1CSC12CCNC1NCN2 + OO = O=S(Cc1csnn1)C12CCNC1NCN2 + O", "reaction_enthalpy_kcal_per_mol": -52.3}
{"reaction": "c1snnc1CSC12CCNC1NCN2 + ClCl = ClC(SC12CCNC1NCN2)c1csnn1 + Cl", "reaction_enthalpy_kcal_per_mol": -25.5}
{"reaction": "c1snnc1CSC12CCNC1NCN2 + ClCl = ClC1NC2NCCC2(SCc2csnn2)N1 + Cl", "reaction_enthalpy_kcal_per_mol": -33.4}